## Conformers (computed, gas phase, atoms numbered as in the SMILES, hydrogens last, machine-learned potential, ±0.4 kJ/mol)

### COC(=O)CC(C)(C)c1onc(C)c1C(N)=O

conformer,shape,relative energy (kJ/mol)
1,C1-O2-C3-O4 1°; O2-C3-C5-C6 180°; C3-C5-C6-C7 -177°; C5-C6-C9-O10 -63°; C12-C14-C15-N16 119°; hydrogen bond N16-H···O4 2.00 Å,0.0
2,C1-O2-C3-O4 0°; O2-C3-C5-C6 176°; C3-C5-C6-C7 -176°; C5-C6-C9-O10 -63°; C12-C14-C15-N16 119°; hydrogen bond N16-H···O4 1.99 Å,0.0
3,C1-O2-C3-O4 -1°; O2-C3-C5-C6 -94°; C3-C5-C6-C7 67°; C5-C6-C9-O10 139°; C12-C14-C15-N16 -37°,6.9

### COC(=O)C[C@](C)(/C=N/O)c1nnno1

conformer,shape,relative energy (kJ/mol)
1,C1-O2-C3-O4 0°; O2-C3-C5-C6 -165°; C3-C5-C6-C7 -176°; C5-C6-C8-N9 12°; C8-N9-O10-H25 178°,0.0
2,C1-O2-C3-O4 -1°; O2-C3-C5-C6 174°; C3-C5-C6-C7 -66°; C5-C6-C8-N9 120°; C8-N9-O10-H25 -179°,1.8
3,C1-O2-C3-O4 -1°; O2-C3-C5-C6 180°; C3-C5-C6-C7 -65°; C5-C6-C8-N9 5°; C8-N9-O10-H25 179°,2.4
4,C1-O2-C3-O4 2°; O2-C3-C5-C6 33°; C3-C5-C6-C7 178°; C5-C6-C8-N9 8°; C8-N9-O10-H25 179°,2.6
5,C1-O2-C3-O4 -3°; O2-C3-C5-C6 -81°; C3-C5-C6-C7 -60°; C5-C6-C8-N9 2°; C8-N9-O10-H25 179°,4.7

### COC(=O)C[C@](C)(/C=N\O)c1nnno1

conformer,shape,relative energy (kJ/mol)
1,C1-O2-C3-O4 0°; O2-C3-C5-C6 -178°; C3-C5-C6-C7 66°; C5-C6-C8-N9 -70°; C8-N9-O10-H25 -177°,0.0
2,C1-O2-C3-O4 1°; O2-C3-C5-C6 -174°; C3-C5-C6-C7 -176°; C5-C6-C8-N9 60°; C8-N9-O10-H25 -180°,2.4
3,C1-O2-C3-O4 1°; O2-C3-C5-C6 -177°; C3-C5-C6-C7 66°; C5-C6-C8-N9 -69°; C8-N9-O10-H25 -175°,4.4
4,C1-O2-C3-O4 4°; O2-C3-C5-C6 98°; C3-C5-C6-C7 -178°; C5-C6-C8-N9 -171°; C8-N9-O10-H25 176°,5.3
5,C1-O2-C3-O4 1°; O2-C3-C5-C6 -164°; C3-C5-C6-C7 60°; C5-C6-C8-N9 -164°; C8-N9-O10-H25 177°,6.5

### COC(=O)C[C@](C)(C/C=N\O)c1cccnn1

conformer,shape,relative energy (kJ/mol)
1,C1-O2-C3-O4 -1°; O2-C3-C5-C6 -180°; C3-C5-C6-C7 -68°; C5-C6-C8-C9 58°; C6-C8-C9-N10 100°,0.0
2,C1-O2-C3-O4 4°; O2-C3-C5-C6 149°; C3-C5-C6-C7 -179°; C5-C6-C8-C9 48°; C6-C8-C9-N10 100°,0.1
3,C1-O2-C3-O4 -1°; O2-C3-C5-C6 179°; C3-C5-C6-C7 -65°; C5-C6-C8-C9 64°; C6-C8-C9-N10 -101°,1.3
4,C1-O2-C3-O4 -1°; O2-C3-C5-C6 -111°; C3-C5-C6-C7 -71°; C5-C6-C8-C9 -178°; C6-C8-C9-N10 -103°,1.4
5,C1-O2-C3-O4 1°; O2-C3-C5-C6 170°; C3-C5-C6-C7 63°; C5-C6-C8-C9 -67°; C6-C8-C9-N10 94°,3.8

### COC(=O)C[C@](C)(CF)N1c2snnc2N[C@@H]1S(N)(=O)=O

conformer,shape,relative energy (kJ/mol)
1,C1-O2-C3-O4 2°; O2-C3-C5-C6 -89°; C3-C5-C6-C7 -173°; C5-C6-C8-F9 59°; C5-C6-N10-C11 87°; hydrogen bond N19-H···O4 1.89 Å,0.0
2,C1-O2-C3-O4 7°; O2-C3-C5-C6 -178°; C3-C5-C6-C7 179°; C5-C6-C8-F9 161°; C5-C6-N10-C11 162°; hydrogen bond N19-H···O4 2.08 Å,3.1
3,C1-O2-C3-O4 5°; O2-C3-C5-C6 -176°; C3-C5-C6-C7 179°; C5-C6-C8-F9 51°; C5-C6-N10-C11 164°; hydrogen bond N19-H···O4 2.10 Å,4.7
4,C1-O2-C3-O4 -4°; O2-C3-C5-C6 -107°; C3-C5-C6-C7 170°; C5-C6-C8-F9 -66°; C5-C6-N10-C11 145°; hydrogen bond N19-H···O4 1.97 Å,8.9
5,C1-O2-C3-O4 -3°; O2-C3-C5-C6 -108°; C3-C5-C6-C7 -58°; C5-C6-C8-F9 -47°; C5-C6-N10-C11 -67°,10.2

### COC(=O)C[C@](C)(C[Si](C)(C)C)[C@H]1C[C@@H](C(N)=O)OCO1

conformer,shape,relative energy (kJ/mol)
1,C1-O2-C3-O4 6°; O2-C3-C5-C6 108°; C3-C5-C6-C7 -179°; C5-C6-C8-Si9 65°; C6-C8-Si9-C10 77°; C6 on C13 equatorial; C16 on C15 equatorial,0.0
2,C1-O2-C3-O4 4°; O2-C3-C5-C6 118°; C3-C5-C6-C7 174°; C5-C6-C8-Si9 68°; C6-C8-Si9-C10 -163°; C6 on C13 equatorial; C16 on C15 equatorial,0.6
3,C1-O2-C3-O4 -2°; O2-C3-C5-C6 -121°; C3-C5-C6-C7 -48°; C5-C6-C8-Si9 76°; C6-C8-Si9-C10 77°; C6 on C13 equatorial; C16 on C15 equatorial,9.1
4,C1-O2-C3-O4 1°; O2-C3-C5-C6 103°; C3-C5-C6-C7 -61°; C5-C6-C8-Si9 -174°; C6-C8-Si9-C10 -160°; C6 on C13 equatorial; C16 on C15 equatorial,19.9
5,C1-O2-C3-O4 -1°; O2-C3-C5-C6 161°; C3-C5-C6-C7 67°; C5-C6-C8-Si9 -169°; C6-C8-Si9-C10 -49°,27.0